Distorted molecules, computed positions (Å) and forces (eV/Å, ±0.009). Atoms in the order of the SMILES, hydrogens last

CO/C(C[Si](C)(C)C)=N\COC(F)(F)F:

Energy above the relaxed shape: 0.391 eV

C1: at (-1.832, 2.853, -1.025); force (0.060, -1.430, 2.170)
O2: at (-0.926, 1.830, -1.482); force (-0.965, 1.974, -1.316)
C3: at (-0.532, 0.860, -0.702); force (1.057, -2.919, 0.925)
C4: at (-1.035, 0.754, 0.711); force (-0.669, 0.206, -0.705)
Si5: at (-0.397, -0.745, 1.663); force (0.514, 0.300, -0.150)
C6: at (1.479, -0.679, 1.841); force (-0.981, 1.291, -0.247)
C7: at (-1.176, -0.586, 3.342); force (-0.633, 0.794, 0.098)
C8: at (-0.963, -2.318, 0.858); force (-0.114, -0.443, 1.018)
N9: at (0.256, -0.068, -1.169); force (-0.924, 1.717, 0.078)
C10: at (0.650, 0.124, -2.553); force (0.563, 0.012, 0.824)
O11: at (1.537, -0.925, -2.883); force (1.547, -1.290, -0.702)
C12: at (2.879, -0.726, -2.736); force (-2.068, 2.010, 1.474)
F13: at (3.557, -1.795, -2.969); force (0.158, -0.905, -0.126)
F14: at (3.130, -0.284, -1.462); force (0.274, -0.477, -0.771)
F15: at (3.310, 0.246, -3.539); force (0.270, 0.121, -0.273)
H16: at (-1.410, 3.385, -0.167); force (0.062, 0.000, -0.284)
H17: at (-2.005, 3.500, -1.814); force (-0.029, 1.100, -1.565)
H18: at (-2.804, 2.453, -0.691); force (0.466, -0.165, -0.266)
H19: at (-2.155, 0.748, 0.679); force (0.718, -0.108, 0.097)
H20: at (-0.781, 1.684, 1.210); force (0.088, 0.154, 0.373)
H21: at (1.782, -1.453, 2.503); force (0.505, -0.783, 0.411)
H22: at (1.924, -0.746, 0.857); force (0.247, -0.230, -0.048)
H23: at (1.785, 0.284, 2.289); force (-0.126, -0.352, -0.155)
H24: at (-2.278, -0.593, 3.291); force (0.359, -0.083, -0.038)
H25: at (-0.902, 0.357, 3.848); force (0.019, -0.375, -0.224)
H26: at (-0.873, -1.400, 3.970); force (0.149, -0.462, 0.458)
H27: at (-2.048, -2.335, 0.775); force (-0.111, 0.051, -0.168)
H28: at (-0.710, -3.161, 1.533); force (0.003, 0.322, -0.430)
H29: at (-0.511, -2.464, -0.106); force (0.157, -0.102, -0.367)
H30: at (-0.171, -0.008, -3.232); force (-0.459, 0.047, -0.235)
H31: at (1.137, 1.083, -2.751); force (-0.139, 0.022, 0.146)

N/C(=C/c1cccs1)C1CC1:

Energy above the relaxed shape: 1.737 eV

N1: at (-0.699, -2.630, 0.171); force (-0.095, 0.068, 0.048)
C2: at (-0.504, -1.248, 0.073); force (-0.457, -1.281, 0.566)
C3: at (-0.096, -0.685, -1.083); force (-1.527, -4.767, 1.818)
C4: at (0.268, 0.576, -1.085); force (3.003, 7.591, -8.162)
C5: at (0.583, 1.197, -2.584); force (-0.481, -0.599, 3.384)
C6: at (1.006, 2.549, -2.564); force (-0.477, -1.552, -0.092)
C7: at (1.070, 3.055, -1.299); force (-0.093, -0.249, 0.408)
S8: at (0.620, 1.886, -0.129); force (0.113, 0.840, 1.941)
C9: at (-0.703, -0.485, 1.330); force (-0.013, -0.094, -0.151)
C10: at (0.381, -0.470, 2.383); force (0.037, 0.039, 0.033)
C11: at (-0.913, -1.174, 2.653); force (0.004, -0.011, -0.023)
H12: at (-1.522, -2.883, 0.696); force (0.019, -0.060, 0.021)
H13: at (-0.671, -3.105, -0.718); force (-0.005, -0.007, 0.011)
H14: at (-0.046, -1.323, -1.959); force (0.079, 0.399, -0.091)
H15: at (0.470, 0.610, -3.484); force (-0.060, -0.199, 0.149)
H16: at (1.251, 3.120, -3.447); force (-0.012, -0.060, -0.023)
H17: at (1.355, 4.047, -0.987); force (-0.057, -0.092, 0.167)
H18: at (-1.229, 0.450, 1.202); force (0.005, 0.033, -0.007)
H19: at (1.246, -1.086, 2.188); force (-0.004, 0.005, 0.003)
H20: at (0.577, 0.468, 2.878); force (0.008, -0.007, 0.000)
H21: at (-1.611, -0.717, 3.337); force (0.015, -0.002, -0.009)
H22: at (-0.882, -2.253, 2.679); force (-0.002, 0.005, 0.007)

COC/C=C\C(O)O:

Energy above the relaxed shape: 0.804 eV

C1: at (-1.599, -0.138, 1.332); force (-0.044, 0.290, 7.109)
O2: at (-1.533, -0.262, 0.091); force (1.049, -1.614, -10.677)
C3: at (-0.726, -1.383, -0.482); force (-0.363, 0.700, 1.537)
C4: at (0.735, -1.272, -0.128); force (-0.042, -0.001, -0.059)
C5: at (1.530, -0.204, -0.235); force (0.001, -0.026, -0.004)
C6: at (1.206, 1.172, -0.751); force (0.041, 0.038, 0.088)
O7: at (1.108, 1.997, 0.398); force (0.006, -0.001, -0.044)
O8: at (0.083, 1.280, -1.559); force (-0.209, -0.162, 0.056)
H9: at (-0.623, 0.093, 1.757); force (0.111, 0.095, 0.685)
H10: at (-1.991, -1.054, 1.782); force (-0.118, -0.094, 0.693)
H11: at (-2.282, 0.682, 1.528); force (-0.090, 0.122, 0.485)
H12: at (-1.131, -2.294, -0.033); force (0.006, 0.007, -0.029)
H13: at (-0.853, -1.453, -1.561); force (-0.387, 0.559, 0.138)
H14: at (1.181, -2.177, 0.268); force (0.004, 0.011, 0.024)
H15: at (2.554, -0.307, 0.104); force (-0.024, 0.000, -0.001)
H16: at (2.038, 1.507, -1.376); force (-0.014, -0.006, -0.011)
H17: at (0.968, 2.894, 0.082); force (0.006, -0.025, 0.010)
H18: at (-0.672, 0.938, -1.050); force (0.068, 0.107, -0.002)

C=CO[C@@H](/C=C\S(C)(=O)=O)[C@@H]1CO1:

Energy above the relaxed shape: 2.657 eV

C1: at (0.015, -0.039, 2.833); force (-1.663, 3.383, -12.827)
C2: at (-1.186, 0.499, 2.565); force (1.220, 0.485, -2.377)
O3: at (-1.708, 1.048, 1.362); force (0.998, -1.208, 0.994)
C4: at (-0.915, 0.823, 0.143); force (-1.295, 1.208, 1.609)
C5: at (-1.098, -0.581, -0.264); force (0.107, -1.762, -1.078)
C6: at (-0.235, -1.417, -0.863); force (1.503, 0.256, 0.249)
S7: at (1.531, -1.052, -1.177); force (-2.210, -0.472, -4.115)
C8: at (2.330, -2.183, -0.166); force (-1.310, -4.194, -0.298)
O9: at (1.678, -1.425, -2.663); force (0.157, 1.249, 4.690)
O10: at (1.857, 0.243, -0.639); force (0.212, 0.006, -0.569)
C11: at (-1.511, 1.773, -0.887); force (-0.806, -3.623, 4.189)
C12: at (-0.653, 2.295, -1.790); force (4.586, -0.652, -8.313)
O13: at (-1.033, 3.060, -0.804); force (-0.948, 3.867, 3.497)
H14: at (0.255, -0.322, 3.659); force (2.687, -3.203, 9.432)
H15: at (0.763, -0.126, 1.910); force (-1.481, 0.056, 2.391)
H16: at (-1.861, 0.664, 3.319); force (-1.680, 0.310, 1.549)
H17: at (0.074, 1.179, 0.390); force (0.446, -0.416, -0.396)
H18: at (-2.092, -1.059, -0.226); force (0.234, 0.883, 0.385)
H19: at (-0.475, -2.436, -1.183); force (-0.104, 0.482, 0.085)
H20: at (2.102, -2.083, 0.894); force (-0.277, 0.285, -0.213)
H21: at (3.359, -2.098, -0.314); force (1.706, 0.325, -0.331)
H22: at (2.038, -3.291, -0.536); force (0.548, 2.540, 0.882)
H23: at (-2.535, 1.621, -0.992); force (-1.676, 0.071, -0.619)
H24: at (-1.057, 2.539, -2.807); force (0.371, -0.039, 0.795)
H25: at (0.440, 2.002, -1.871); force (-1.330, 0.164, 0.390)